Isomers, calculated (isolated molecules, 298.15 K):

C11H10F2N2O3S (±0.04 eV)

| isomer | enthalpy above the lowest of these (eV) |
| --- | --- |
| O=C(OC(F)F)[C@]1(Oc2ccc3c(n2)NCC3)CS1 | 0.000 |
| Cc1ncccc1NS(=O)(=O)c1oc(F)c(C)c1F | 1.365 |

C10H12OS (±0.02 eV)

| isomer | enthalpy above the lowest of these (eV) |
| --- | --- |
| C=CCCO/C=C/c1cccs1 | 1.866 |
| C#CC[C@H](CO)Cc1cccs1 | 2.184 |
| CC(=O)c1cccc(CCS)c1 | 0.000 |

C9H16O2 (±0.02 eV)

| isomer | enthalpy above the lowest of these (eV) |
| --- | --- |
| COC[C@H](C=O)CC1CCC1 | 1.622 |
| OCC/C=C\[C@H](O)C1CCC1 | 1.588 |
| C=CC[C@H](C)OC(=O)CCC | 0.061 |
| C#CCOCOCC(C)(C)C | 2.374 |
| CCC[C@H](C(=O)O)C1CCC1 | 0.000 |
| C=C(C)CC(=O)[C@H](O)C(C)C | 0.368 |

C7H11NO2 (±0.009 eV)

| isomer | enthalpy above the lowest of these (eV) |
| --- | --- |
| O=[N+]([O-])C/C=C/CC1CC1 | 0.000 |
| O=[N+]([O-])C/C=C\CC1CC1 | 0.049 |

C9H12N4O6S (±0.013 eV)

| isomer | enthalpy above the lowest of these (eV) |
| --- | --- |
| CSc1oc(/C(=N\O)O[C@H](NO)C(C)=O)nc1C(N)=O | 0.031 |
| CSc1oc(/C(=N/O)O[C@H](NO)C(C)=O)nc1C(N)=O | 0.000 |

C9H16OS (±0.009 eV)

| isomer | enthalpy above the lowest of these (eV) |
| --- | --- |
| CC(C)/C=C(\C1CC1)[S@](C)=O | 0.000 |
| CC(C)/C=C(/C1CC1)[S@](C)=O | 0.073 |

C9H13OP (±0.009 eV)

| isomer | enthalpy above the lowest of these (eV) |
| --- | --- |
| C#CCCC(=O)/C=C\P(C)C | 0.055 |
| C#CCCC(=O)/C=C/P(C)C | 0.000 |

C12H15N3O2S (±0.03 eV)

| isomer | enthalpy above the lowest of these (eV) |
| --- | --- |
| NC(=O)Sc1cnccc1[C@H](O)[C@]12CCN[C@H]1C2 | 0.000 |
| COc1ccc(C[C@H](Cc2csnn2)OC)cn1 | 0.902 |